Bonds broken and formed, calculated (isolated molecules, 298.15 K, bond dissociation enthalpies in kcal/mol, from a machine-learned potential, ±0.5 kcal/mol)

OCC1CCCC1 + ClCl → Cl + OCC1(Cl)CCCC1; broken H-C in OCC1CCCC1 95.2, Cl-Cl in ClCl 57.8; formed H-Cl in Cl 103.0, C-Cl in OCC1(Cl)CCCC1 85.6; ΔH 153.0 - 188.6 = -35.6 kcal/mol

Cc1c[nH]c(C#N)n1 + OO → O + N#Cc1nc(CO)c[nH]1; broken H-C in Cc1c[nH]c(C#N)n1 92.1, O-O in OO 50.1; formed H-O in O 118.6, C-O in N#Cc1nc(CO)c[nH]1 83.6; ΔH 142.2 - 202.2 = -60.0 kcal/mol

COC(=O)c1ccon1 + S → Sc1ccon1 + COC=O; broken C-C in COC(=O)c1ccon1 108.2, S-H in S 90.9; formed C-S in Sc1ccon1 92.0, C-H in COC=O 99.4; ΔH 199.1 - 191.4 = 7.7 kcal/mol

C#CCNCC + C → C#CC + CCNC; broken C-C in C#CCNCC 116.6, C-H in C 104.7; formed C-C in C#CC 126.2, C-H in CCNC 92.4; ΔH 221.3 - 218.6 = 2.7 kcal/mol